Conformers, computed (isolated molecules, atoms numbered as in the SMILES, hydrogens last, ±0.4 kJ/mol):

CC[Si@@](C)(CCCC[C@@H]1CCCCN1)c1ccnnc1:

| conformer | shape | relative energy (kJ/mol) |
| --- | --- | --- |
| 1 | C1-C2-Si3-C4 -59°; C2-Si3-C5-C6 -168°; Si3-C5-C6-C7 -59°; C5-C6-C7-C8 -177°; C6-C7-C8-C9 177°; C8 on C9 equatorial | 0.00 |
| 2 | C1-C2-Si3-C4 178°; C2-Si3-C5-C6 -180°; Si3-C5-C6-C7 179°; C5-C6-C7-C8 -178°; C6-C7-C8-C9 -177°; C8 on C9 equatorial | 3.07 |
| 3 | C1-C2-Si3-C4 59°; C2-Si3-C5-C6 58°; Si3-C5-C6-C7 179°; C5-C6-C7-C8 -174°; C6-C7-C8-C9 -59°; C8 on C9 equatorial | 4.37 |
| 4 | C1-C2-Si3-C4 -67°; C2-Si3-C5-C6 55°; Si3-C5-C6-C7 177°; C5-C6-C7-C8 66°; C6-C7-C8-C9 174°; C8 on C9 equatorial | 4.44 |
| 5 | C1-C2-Si3-C4 -176°; C2-Si3-C5-C6 -58°; Si3-C5-C6-C7 179°; C5-C6-C7-C8 175°; C6-C7-C8-C9 58°; C8 on C9 equatorial | 5.08 |

CO[C@@H]1CNC[C@@H](CC[C@@H]2CCCCN2)C1:

| conformer | shape | relative energy (kJ/mol) |
| --- | --- | --- |
| 1 | C1-O2-C3-C4 -174°; C6-C7-C8-C9 -63°; C7-C8-C9-C10 -168°; C8-C9-C10-C11 -63°; O2 on C3 axial; C8 on C7 equatorial; C9 on C10 equatorial | 0.00 |
| 2 | C1-O2-C3-C4 -76°; C6-C7-C8-C9 -59°; C7-C8-C9-C10 -56°; C8-C9-C10-C11 -59°; O2 on C3 axial; C8 on C7 equatorial; C9 on C10 equatorial | 1.08 |
| 3 | C1-O2-C3-C4 -176°; C6-C7-C8-C9 -176°; C7-C8-C9-C10 61°; C8-C9-C10-C11 42°; O2 on C3 axial; C8 on C7 equatorial; C9 on C10 equatorial | 3.08 |
| 4 | C1-O2-C3-C4 -173°; C6-C7-C8-C9 63°; C7-C8-C9-C10 -175°; C8-C9-C10-C11 -68°; O2 on C3 axial; C8 on C7 equatorial; C9 on C10 equatorial | 4.28 |
| 5 | C1-O2-C3-C4 -169°; C6-C7-C8-C9 -98°; C7-C8-C9-C10 62°; C8-C9-C10-C11 -177°; O2 on C3 axial; C8 on C7 equatorial; C9 on C10 axial | 25.34 |

CO[C@@H]1CNC[C@H](CC[C@@H]2CCCCN2)C1:

| conformer | shape | relative energy (kJ/mol) |
| --- | --- | --- |
| 1 | C1-O2-C3-C4 -76°; C6-C7-C8-C9 64°; C7-C8-C9-C10 170°; C8-C9-C10-C11 -175°; O2 on C3 equatorial; C8 on C7 equatorial; C9 on C10 equatorial | 0.00 |
| 2 | C1-O2-C3-C4 -76°; C6-C7-C8-C9 145°; C7-C8-C9-C10 60°; C8-C9-C10-C11 -178°; O2 on C3 equatorial; C8 on C7 equatorial; C9 on C10 equatorial | 5.05 |
| 3 | C1-O2-C3-C4 -76°; C6-C7-C8-C9 71°; C7-C8-C9-C10 100°; C8-C9-C10-C11 -61°; O2 on C3 equatorial; C8 on C7 equatorial; C9 on C10 equatorial | 8.26 |
| 4 | C1-O2-C3-C4 -70°; C6-C7-C8-C9 61°; C7-C8-C9-C10 -96°; C8-C9-C10-C11 -73°; O2 on C3 equatorial; C8 on C7 equatorial; C9 on C10 equatorial | 8.48 |
| 5 | C1-O2-C3-C4 -164°; C6-C7-C8-C9 -42°; C7-C8-C9-C10 -64°; C8-C9-C10-C11 -59°; O2 on C3 equatorial; C8 on C7 equatorial; C9 on C10 equatorial | 12.79 |

CO[C@@H]1CNC[C@H](CC[C@H]2CCCCN2)C1:

| conformer | shape | relative energy (kJ/mol) |
| --- | --- | --- |
| 1 | C1-O2-C3-C4 -78°; C6-C7-C8-C9 77°; C7-C8-C9-C10 98°; C8-C9-C10-C11 -57°; O2 on C3 axial; C8 on C7 axial; C9 on C10 equatorial | 0.00 |
| 2 | C1-O2-C3-C4 -79°; C6-C7-C8-C9 61°; C7-C8-C9-C10 175°; C8-C9-C10-C11 65° | 9.31 |
| 3 | C1-O2-C3-C4 -57°; C6-C7-C8-C9 -179°; C7-C8-C9-C10 -58°; C8-C9-C10-C11 179° | 9.74 |
| 4 | C1-O2-C3-C4 -162°; C6-C7-C8-C9 -176°; C7-C8-C9-C10 -58°; C8-C9-C10-C11 177° | 10.09 |
| 5 | C1-O2-C3-C4 -166°; C6-C7-C8-C9 65°; C7-C8-C9-C10 173°; C8-C9-C10-C11 60° | 11.97 |

O=C(O[C@@]12CNCC[C@@H]1CNC2)[C@@H]1CCC[C@@H](NO)N1:

| conformer | shape | relative energy (kJ/mol) |
| --- | --- | --- |
| 1 | O1-C2-O3-C4 7°; C2-O3-C4-C5 63°; O1-C2-C13-C14 -11°; C16-C17-N18-O19 -74°; C17-N18-O19-H43 126° | 0.00 |
| 2 | O1-C2-O3-C4 0°; C2-O3-C4-C5 -176°; O1-C2-C13-C14 129°; C16-C17-N18-O19 179°; C17-N18-O19-H43 118° | 2.45 |
| 3 | O1-C2-O3-C4 0°; C2-O3-C4-C5 -69°; O1-C2-C13-C14 145°; C16-C17-N18-O19 -79°; C17-N18-O19-H43 125° | 7.54 |
| 4 | O1-C2-O3-C4 -4°; C2-O3-C4-C5 178°; O1-C2-C13-C14 98°; C16-C17-N18-O19 71°; C17-N18-O19-H43 42°; hydrogen bond O19-H···N20 2.10 Å; hydrogen bond N20-H···O1 2.19 Å | 7.97 |
| 5 | O1-C2-O3-C4 2°; C2-O3-C4-C5 72°; O1-C2-C13-C14 -93°; C16-C17-N18-O19 176°; C17-N18-O19-H43 -42°; hydrogen bond O19-H···N20 2.11 Å | 8.40 |

O=C(O[C@@]12CNCC[C@H]1CNC2)[C@H]1CCC[C@@H](NO)N1:

| conformer | shape | relative energy (kJ/mol) |
| --- | --- | --- |
| 1 | O1-C2-O3-C4 0°; C2-O3-C4-C5 62°; O1-C2-C13-C14 79°; C16-C17-N18-O19 59°; C17-N18-O19-H43 124°; O3 on C4 axial; C12 on C4 equatorial; C10 on C9 equatorial; C2 on C13 equatorial; N18 on C17 equatorial | 0.00 |
| 2 | O1-C2-O3-C4 -3°; C2-O3-C4-C5 66°; O1-C2-C13-C14 -169°; C16-C17-N18-O19 -74°; C17-N18-O19-H43 123° | 3.13 |
| 3 | O1-C2-O3-C4 1°; C2-O3-C4-C5 67°; O1-C2-C13-C14 -93°; C16-C17-N18-O19 180°; C17-N18-O19-H43 -39°; hydrogen bond O19-H···N20 2.13 Å | 4.96 |
| 4 | O1-C2-O3-C4 -6°; C2-O3-C4-C5 69°; O1-C2-C13-C14 79°; C16-C17-N18-O19 -159°; C17-N18-O19-H43 -94° | 5.30 |
| 5 | O1-C2-O3-C4 3°; C2-O3-C4-C5 66°; O1-C2-C13-C14 93°; C16-C17-N18-O19 179°; C17-N18-O19-H43 -38°; hydrogen bond O19-H···N20 2.13 Å | 8.54 |